## Computed reaction enthalpies from bond strengths (isolated molecules, 298.15 K, bond dissociation enthalpies in kcal/mol, machine-learned potential, ±0.5 kcal/mol)

CS(=O)(=O)CC(S)Cl + Br -> CS(=O)(=O)CC(Cl)Br + S
Broken: C-S in CS(=O)(=O)CC(S)Cl 68.1, Br-H in Br 87.2
Formed: C-Br in CS(=O)(=O)CC(Cl)Br 62.0, S-H in S 90.9
ΔH = 155.3 - 152.9 = 2.4 kcal/mol